Bonds broken and formed, computed (isolated molecules, 298.15 K, bond dissociation enthalpies in kJ/mol, machine-learned potential, ±2 kJ/mol):

C#CC(C)(C)CC=C + ammonia (N) → C=CCC(C)(C)N + acetylene (C#C): ΔH 43.8 kJ/mol
  broken: C-C in C#CC(C)(C)CC=C 513.5, N-H in ammonia (N) 448.6
  formed: C-N in C=CCC(C)(C)N 361.1, C-H in acetylene (C#C) 557.2

C=CN(C)CC1CC1 + hydrogen peroxide (OO) → C=CN(C)CO + hydroxycyclopropane (OC1CC1): ΔH -217.7 kJ/mol
  broken: C-C in C=CN(C)CC1CC1 373.5, O-O in hydrogen peroxide (OO) 209.5
  formed: C-O in C=CN(C)CO 371.1, C-O in hydroxycyclopropane (OC1CC1) 429.6

CC(=O)CCCCF + bromine (BrBr) → FCCCBr + CC(=O)CBr: ΔH -14.5 kJ/mol
  broken: C-C in CC(=O)CCCCF 353.5, Br-Br in bromine (BrBr) 192.5
  formed: C-Br in FCCCBr 298.9, C-Br in CC(=O)CBr 261.6

NC1CCCCC1Cl + hydrogen chloride (Cl) → NC1CCCC(Cl)C1Cl + hydrogen ([H][H]): ΔH 60.7 kJ/mol
  broken: C-H in NC1CCCCC1Cl 413.9, Cl-H in hydrogen chloride (Cl) 431.1
  formed: C-Cl in NC1CCCC(Cl)C1Cl 348.9, H-H in hydrogen ([H][H]) 435.4